# Electron affinities of radicals (calculated, gas phase, 298.15 K, from a machine-learned potential, ±0.02 eV)

| radical | anion | electron affinity (eV) |
| --- | --- | --- |
| C=C(C)C1COC(=O)[C]1F | C=C(C)C1COC(=O)[C-]1F | 1.916 |
| C=C(C)C1COC(=O)[C]1c1ccc([N+](=O)[O-])cc1 | C=C(C)C1COC(=O)[C-]1c1ccc([N+](=O)[O-])cc1 | 2.920 |
| C=C[C]1C(=O)OCC1c1cccs1 | C=C[C-]1C(=O)OCC1c1cccs1 | 2.130 |
| C=C[C]1CCOC1=O | C=C[C-]1CCOC1=O | 1.852 |
| C=CC1[CH]C(=O)OC1 | C=CC1[CH-]C(=O)OC1 | 1.951 |
| C=CC1COC(=O)[C]1C(F)F | C=CC1COC(=O)[C-]1C(F)F | 2.687 |